# Geometry, computed (isolated molecules, Å, at the energy minimum)

37
C11H23N3
H -1.5826 0.8230 2.1112
N 1.8316 -1.0766 1.5882
C -0.3021 0.8086 -1.4340
H 0.6711 0.8103 -1.9573
H 1.7774 -0.9052 2.5860
H -2.2977 1.4409 -1.8410
H 3.3359 -0.7410 0.1566
H 0.2183 2.6009 -0.3705
H -0.8713 -1.0808 -1.9280
H 0.2365 -2.9236 2.1031
C -0.1735 1.6061 -0.1424
H 2.6449 1.9499 1.0894
H 2.3719 1.2578 -0.4973
C 0.5495 -0.5942 1.0500
C -1.4636 0.7477 -3.7052
C 2.8855 -0.2345 1.0103
H -1.1793 1.7422 0.2558
C 2.2255 1.0897 0.5700
C 0.7284 0.9351 0.8971
C -1.3339 1.4406 -2.3552
H 1.3416 -1.1585 -0.8640
H 0.5392 1.3702 1.8816
H 0.1415 -2.2776 -0.2334
H 3.6732 -0.0879 1.7465
C -1.7353 -0.2455 1.9849
H -1.8498 -0.2668 -3.6048
H -2.1513 1.2870 -4.3546
H -2.3386 -0.5894 2.8250
H -2.2931 -0.4196 1.0584
C -0.7096 -2.3889 2.1188
H -1.3443 -2.7639 1.3038
N -0.6862 -0.5555 -1.0843
H -1.0526 2.4847 -2.5099
N -0.4677 -0.9559 2.0365
H -0.4989 0.6939 -4.2112
H -1.2167 -2.6027 3.0592
C 0.3760 -1.2206 -0.3391

Structure: CC[C@H]1C[C@@H]2CCN[C@]2(N(C)C)CN1

37
C11H23N3
H 1.3840 2.2455 0.0017
H 2.6342 -2.4021 3.2129
H 0.8903 1.3918 -2.9900
C 2.0443 -2.4658 2.2998
H 1.8040 -0.3767 -1.4530
H -0.1572 3.7871 0.3925
H 1.9736 0.0735 0.2444
H 0.2987 -1.6091 3.2176
H -0.4836 -2.6032 1.1670
N 0.6235 -1.5433 -0.1991
H -1.0106 3.3997 -1.1002
H 0.1414 1.0319 1.4057
N -0.6875 0.6651 -1.8441
H -2.5181 -0.1113 -1.1687
N 0.6435 2.1587 -0.6848
C -0.0402 -1.6052 1.1085
H 1.2975 -2.2918 -0.2756
H 2.7201 -2.2847 1.4635
C 0.8982 -1.4649 2.3157
C -0.5171 2.9708 -0.2324
H -2.0051 -0.9210 0.5399
C 0.0976 0.6521 -3.0654
C -1.7527 -0.3186 -1.9119
H 1.6708 -3.4875 2.2142
C -1.1771 -0.5703 1.1474
C 1.2551 -0.2650 -0.5194
C -0.6372 0.7720 0.6789
H -1.4126 -1.3532 -1.7993
H -2.3867 1.8426 -0.0417
H 1.3024 -0.4528 2.3762
H -1.5432 -0.4824 2.1733
C -1.4858 2.0289 0.5406
H 0.5387 -0.3313 -3.2844
H -1.7810 2.4385 1.5062
H -2.2240 -0.2140 -2.8896
H -0.5470 0.9191 -3.9028
C 0.1486 0.7769 -0.6438

Structure: CC[C@H]1C[C@@H]2CCN[C@@]2(N(C)C)CN1

23
C7H12N2O2
H 3.1181 2.5596 1.3352
N 0.1766 -0.5932 -0.4891
H 4.4227 -0.1450 1.9469
O 0.5466 1.9690 1.7684
H -3.9028 -0.2917 -0.0533
C -0.8404 -1.1624 -1.0395
H -2.4155 0.1891 0.7741
C 2.2099 0.6980 0.5807
H -2.8628 0.9587 -0.7529
C 0.8147 1.0959 0.9907
H 2.3366 -0.3730 0.7285
H 2.2855 0.8531 -0.4981
C 3.2442 1.4849 1.3193
C -2.8700 0.0220 -0.1915
N -2.1853 -1.0400 -0.9169
C 4.2850 0.9284 1.9341
H 5.0231 1.5305 2.4429
H -3.3037 -0.9470 -2.7070
C -2.9962 -1.6680 -1.9446
H -2.4378 -2.4663 -2.4256
H -3.8907 -2.0949 -1.4939
O -0.2271 0.4269 0.4241
H -0.5307 -1.9346 -1.7326

Structure: C=CCC(=O)O/N=C\N(C)C

54
C18H32N4
C -2.2602 -0.6251 0.4101
H -2.6058 -1.3840 -0.2909
C -2.1005 1.4274 0.9318
H -5.2015 2.1425 3.0899
H 2.0028 -4.4400 -0.2457
C -4.6236 1.9803 2.1782
C 2.4396 -1.6642 0.5240
H -3.5525 0.2695 2.9938
C 1.9729 -2.6546 -1.5026
C 0.5845 -0.6742 -1.0392
N 1.4484 -2.6760 0.8492
H -0.2160 -0.9886 -2.9084
H -1.7310 0.8279 -1.1339
C -2.5572 2.8661 0.9006
C -4.1382 0.5211 2.1050
H 0.4232 0.1896 0.9274
C 3.1746 0.6022 0.8196
H -3.8749 0.7151 0.0027
H -3.9416 4.0237 2.1141
H -2.8935 2.9510 3.0195
C 0.1140 0.4310 -0.0902
H 2.9766 -2.9848 -1.7730
H -1.5731 1.2500 1.8792
H -5.3084 2.1499 1.3417
H 0.3757 -3.8383 -0.5503
H 1.7124 -3.2092 1.6666
C 2.0275 -1.2426 -0.8876
H 3.3318 1.1736 -2.9896
H -4.9942 -0.1560 2.0701
N 3.9333 0.3342 -0.3876
H -1.7531 -1.1053 1.2500
C -1.3935 0.5584 -0.1308
N 2.5660 -0.5777 1.4731
C 3.1291 -0.3045 -1.4460
H 4.7303 -0.2469 -0.1669
H 3.8190 1.1005 1.5412
H 3.4308 -2.1434 0.3880
H 1.9350 -0.7688 -3.7556
H 1.3553 -2.6978 -2.3981
H 0.5543 1.3904 -0.3697
C -3.4969 3.0268 2.1097
C -3.2664 0.4470 0.8750
H 3.8229 -0.9154 -2.0299
H 3.1662 -0.8776 2.2300
H -1.7365 3.5832 0.9676
H -3.0975 3.0668 -0.0291
C 1.4785 0.0962 -3.2505
H 1.1494 0.7829 -4.0310
C 2.5381 0.7425 -2.3807
H 2.0973 1.5561 -1.8035
H -0.0789 -1.5150 -0.8254
C 1.4039 -3.5332 -0.3581
N 0.3214 -0.2778 -2.4373
H 2.3804 1.2955 0.5539

Structure: C1CC[C@H]2[C@H](C1)C[C@@H]2C[C@H]1NCC[C@H]2NCN[C@H]3NCC[C@@]321

54
C18H32N4
C -0.3513 -4.1327 0.4082
H -0.2801 2.8513 -0.4078
H -2.0748 5.0790 2.2100
N 1.9407 -3.3623 0.8049
H 0.3912 0.5643 -1.0235
C -2.3221 3.3557 -0.0740
C 3.1494 -2.6942 0.3335
C 0.5258 -1.1838 -3.1632
H 0.6032 -1.0801 0.8896
H 1.1611 1.6787 1.1543
H 3.7753 -2.4738 1.1948
C -0.5843 2.8914 1.6957
H -3.1366 3.1069 0.6125
H -1.2149 5.0808 -0.7143
C -1.9338 4.8381 0.0741
C -0.1050 4.3169 1.8253
C 1.9971 -1.7717 -1.4699
H 0.3166 0.9984 2.5739
H -1.2025 -2.1444 -2.1934
H 3.6858 -3.3987 -0.3054
H 0.7291 4.4948 1.1405
H 2.4026 -2.6610 -1.9872
C 0.1928 1.5593 1.6486
H -1.2737 0.0334 -1.2099
C -0.1260 -2.2873 -2.2857
H -1.9775 -1.9604 -0.1023
H -2.6740 3.1613 -1.0893
H -1.7405 0.6846 1.1607
C 0.6189 -2.2061 -0.9504
C 0.8985 -3.5381 -0.2171
H 1.2985 -4.2432 -0.9543
H 2.6451 -0.7073 0.1272
H -1.4272 2.7446 2.3815
C -1.0521 -3.1106 1.2958
N -1.2865 -1.8379 0.6299
H -0.4582 -2.9120 2.1926
H -0.1568 -0.3505 -3.3275
H 0.7975 -1.5895 -4.1400
H 2.5013 -0.5603 -3.0287
H -2.8042 5.4753 -0.0921
C -1.3101 5.1923 1.4356
N 1.7129 -0.7150 -2.4158
C -0.4561 0.1386 -0.4867
H -1.0263 6.2461 1.4318
C -0.8803 1.0803 0.6191
H -2.0088 -3.4994 1.6445
H 0.2329 4.5714 2.8319
H 1.5646 -2.8591 1.5967
H 0.0312 -3.2694 -2.7371
C -1.0828 2.5745 0.2899
N 2.9751 -1.4693 -0.4555
H -1.0336 -4.4302 -0.3930
C -0.0795 -1.2417 0.0473
H -0.0875 -5.0281 0.9737

Structure: C1CC[C@H]2[C@H](C1)C[C@@H]2C[C@H]1NCC[C@@H]2NCN[C@@H]3NCC[C@@]312

24
C10H10O4
C 4.5427 -0.7694 2.0366
C -2.5469 -0.5351 -2.1080
H 3.6326 0.4877 3.1159
O -0.3187 -0.3598 -1.3637
C -4.2654 0.9152 -1.2340
H 4.1466 -1.6040 2.6137
C 2.4648 -0.5597 1.0054
O 4.5189 0.4136 2.7466
C -3.3284 1.5272 -0.4113
C -3.8689 -0.1126 -2.0852
H -1.2629 1.6155 0.1890
H -3.6254 2.3339 0.2432
C -1.9974 1.1193 -0.4289
C 0.4142 -0.3667 -0.2335
H -0.1238 -0.2926 0.7037
H -4.5915 -0.5914 -2.7302
O 1.9633 -0.4882 2.1096
O 3.7885 -0.6900 0.8143
H -5.2954 1.2394 -1.2171
H -2.2179 -1.3343 -2.7557
H 5.5613 -0.9527 1.7178
C 1.7425 -0.5041 -0.2656
C -1.6258 0.0810 -1.2721
H 2.2928 -0.5722 -1.1905

Structure: O=C(/C=C/Oc1ccccc1)OCO